## Vibrations (computed, gas phase, harmonic)

### CCO[C@]1(CCO)CCC[C@H]2NCO[C@@H]21, C11H21NO3

Frequencies (harmonic, cm-1): 27, 57, 76, 82, 117, 128, 177, 195, 213, 235, 250, 285, 291, 330, 364, 377, 416, 449, 455, 512, 572, 599, 610, 624, 683, 770, 825, 841, 852, 871, 894, 908, 934, 946, 976, 997, 1017, 1031, 1056, 1060, 1098, 1102, 1111, 1113, 1133, 1144, 1152, 1167, 1174, 1185, 1187, 1211, 1224, 1242, 1257, 1273, 1286, 1312, 1339, 1353, 1360, 1372, 1380, 1383, 1402, 1408, 1413, 1422, 1427, 1437, 1451, 1468, 1480, 1490, 1492, 1494, 1506, 1508, 1509, 1535, 1556, 2992, 2996, 3004, 3008, 3019, 3027, 3036, 3037, 3039, 3045, 3047, 3078, 3080, 3084, 3086, 3089, 3093, 3127, 3132, 3535, 3728
Zero-point energy: 202.9 kcal/mol
Entropy at 298.15 K (vibrations below 60 cm^-1 counted as 60): 509.3 J/(mol K)
Rotational constants (GHz): 0.668, 0.575, 0.429

### CCO[C@]1(CCO)CCC[C@@H]2NCO[C@H]21, C11H21NO3

Frequencies (harmonic, cm-1): 44, 70, 89, 106, 117, 139, 168, 214, 235, 249, 264, 288, 292, 331, 357, 400, 412, 443, 459, 511, 550, 592, 639, 645, 716, 757, 822, 829, 853, 870, 884, 904, 918, 934, 978, 995, 1006, 1028, 1033, 1055, 1088, 1098, 1109, 1119, 1121, 1140, 1146, 1155, 1174, 1189, 1195, 1226, 1231, 1256, 1264, 1280, 1306, 1314, 1341, 1356, 1366, 1377, 1385, 1396, 1401, 1404, 1412, 1416, 1430, 1446, 1460, 1477, 1490, 1492, 1495, 1496, 1508, 1508, 1509, 1534, 1543, 2979, 3007, 3023, 3024, 3032, 3032, 3035, 3040, 3041, 3048, 3049, 3083, 3089, 3091, 3095, 3099, 3126, 3128, 3136, 3560, 3697
Zero-point energy: 203.4 kcal/mol
Entropy at 298.15 K (vibrations below 60 cm^-1 counted as 60): 501.8 J/(mol K)
Rotational constants (GHz): 0.773, 0.495, 0.420

### O=C(/C=C/C1CC1)CBr, C7H9BrO

Frequencies (harmonic, cm-1): 27, 44, 72, 118, 158, 186, 240, 373, 391, 518, 540, 639, 732, 791, 825, 830, 839, 898, 908, 931, 1012, 1019, 1053, 1081, 1098, 1110, 1135, 1212, 1212, 1231, 1237, 1327, 1358, 1419, 1463, 1476, 1513, 1673, 1745, 3099, 3147, 3150, 3164, 3172, 3191, 3194, 3236, 3250
Zero-point energy: 90.1 kcal/mol
Entropy at 298.15 K (vibrations below 60 cm^-1 counted as 60): 423.8 J/(mol K)
Rotational constants (GHz): 1.826, 0.521, 0.429

### C[P@](CCS(C)(=O)=O)c1ncnc(F)c1N, C8H13FN3O2PS

Frequencies (harmonic, cm-1): 38, 45, 72, 88, 108, 137, 155, 176, 194, 217, 236, 242, 275, 281, 291, 316, 331, 342, 355, 403, 451, 456, 521, 526, 554, 560, 627, 646, 656, 679, 683, 715, 775, 795, 820, 847, 902, 909, 913, 938, 944, 976, 982, 1045, 1132, 1159, 1180, 1190, 1200, 1252, 1295, 1307, 1315, 1322, 1333, 1356, 1369, 1446, 1447, 1460, 1464, 1468, 1474, 1481, 1498, 1583, 1626, 1667, 3034, 3038, 3054, 3057, 3090, 3115, 3128, 3132, 3164, 3171, 3203, 3554, 3663
Zero-point energy: 138.2 kcal/mol
Entropy at 298.15 K (vibrations below 60 cm^-1 counted as 60): 543.4 J/(mol K)
Rotational constants (GHz): 0.597, 0.354, 0.292